Computed acidities (isolated molecules, 298.15 K, ±0.5 kcal/mol)

**O=C(CC1CO1)SCO**

ion formed,atom,deprotonation enthalpy (kcal/mol)
O=C([CH-]C1CO1)SCO,C,343.5

**O=C(O)N(F)CCO**

ion formed,atom,deprotonation enthalpy (kcal/mol)
O=C([O-])N(F)CCO,O,322.9

**NS(=O)(=O)c1cnon1**

ion formed,atom,deprotonation enthalpy (kcal/mol)
[NH-]S(=O)(=O)c1cnon1,N,329.3